# Vibrations, computed (gas phase, harmonic)

## OCc1cccc(Cc2ccc(Cl)cc2)c1, C14H13ClO

Harmonic vibrations (cm^-1): 13, 14, 22, 42, 113, 142, 193, 224, 257, 302, 306, 320, 360, 396, 413, 416, 457, 492, 511, 596, 636, 643, 676, 714, 732, 756, 813, 822, 841, 854, 908, 917, 936, 947, 966, 982, 987, 997, 1017, 1036, 1070, 1110, 1119, 1121, 1178, 1185, 1192, 1197, 1205, 1228, 1272, 1297, 1316, 1336, 1346, 1353, 1373, 1422, 1438, 1477, 1489, 1514, 1526, 1530, 1621, 1638, 1646, 1658, 3026, 3040, 3085, 3097, 3152, 3172, 3176, 3177, 3186, 3202, 3209, 3212, 3832
Zero-point energy: 611 kJ/mol
Entropy at 298.15 K (vibrations below 60 cm^-1 counted as 60): 503.9 J/(mol K)
Rotational constants (GHz): 0.822, 0.218, 0.195

## C(#Cn1nnc2c1CCC2)[C@H]1CCNC1, C11H14N4

Harmonic vibrations (cm^-1): 4, 31, 48, 61, 116, 138, 162, 220, 251, 304, 340, 358, 394, 493, 528, 548, 586, 612, 623, 643, 690, 723, 750, 814, 842, 886, 889, 904, 908, 952, 985, 999, 1005, 1023, 1051, 1064, 1089, 1099, 1126, 1140, 1166, 1205, 1218, 1222, 1229, 1250, 1272, 1281, 1296, 1300, 1310, 1326, 1332, 1342, 1365, 1402, 1427, 1440, 1490, 1499, 1499, 1515, 1516, 1531, 1550, 1625, 2342, 2972, 2980, 3050, 3054, 3070, 3074, 3084, 3104, 3105, 3109, 3111, 3129, 3138, 3542
Zero-point energy: 639 kJ/mol
Entropy at 298.15 K (vibrations below 60 cm^-1 counted as 60): 484.8 J/(mol K)
Rotational constants (GHz): 1.840, 0.230, 0.216

## CC(=O)NC/N=C/CCl, C5H9ClN2O

Harmonic vibrations (cm^-1): 31, 39, 62, 70, 104, 166, 236, 328, 333, 410, 452, 508, 556, 630, 664, 762, 846, 882, 994, 1003, 1051, 1060, 1091, 1118, 1152, 1214, 1274, 1282, 1308, 1391, 1405, 1418, 1478, 1480, 1494, 1496, 1546, 1719, 1752, 3050, 3058, 3068, 3095, 3123, 3136, 3162, 3175, 3658
Zero-point energy: 379 kJ/mol
Entropy at 298.15 K (vibrations below 60 cm^-1 counted as 60): 434.5 J/(mol K)
Rotational constants (GHz): 3.716, 0.496, 0.469

## O=C(CCF)OC(=O)Cc1ccc(Cl)cc1, C11H10ClFO3

Harmonic vibrations (cm^-1): 13, 31, 50, 56, 63, 84, 108, 130, 165, 207, 268, 303, 324, 357, 369, 412, 416, 452, 509, 532, 561, 640, 642, 697, 736, 748, 790, 810, 839, 846, 867, 933, 968, 984, 987, 1037, 1065, 1095, 1101, 1121, 1123, 1136, 1185, 1201, 1227, 1232, 1237, 1308, 1316, 1327, 1348, 1360, 1440, 1444, 1468, 1470, 1526, 1533, 1621, 1648, 1806, 1854, 3062, 3079, 3083, 3108, 3137, 3139, 3175, 3188, 3212, 3214
Zero-point energy: 506 kJ/mol
Entropy at 298.15 K (vibrations below 60 cm^-1 counted as 60): 532.0 J/(mol K)
Rotational constants (GHz): 0.531, 0.345, 0.238

## C[Si](C)(C)/C=C\C=C\C1CCC1, C11H20Si

Harmonic vibrations (cm^-1): 27, 43, 52, 82, 116, 134, 147, 163, 166, 176, 180, 206, 218, 219, 250, 353, 364, 407, 464, 571, 624, 651, 677, 694, 700, 707, 715, 780, 784, 787, 802, 862, 864, 866, 880, 913, 939, 950, 976, 992, 1026, 1038, 1065, 1117, 1179, 1204, 1223, 1252, 1256, 1257, 1265, 1283, 1288, 1288, 1293, 1297, 1330, 1366, 1412, 1457, 1460, 1460, 1469, 1471, 1478, 1482, 1492, 1517, 1609, 1693, 3026, 3027, 3028, 3054, 3055, 3061, 3068, 3106, 3108, 3108, 3110, 3111, 3115, 3115, 3116, 3118, 3119, 3129, 3133, 3154
Zero-point energy: 732 kJ/mol
Entropy at 298.15 K (vibrations below 60 cm^-1 counted as 60): 530.4 J/(mol K)
Rotational constants (GHz): 1.891, 0.275, 0.270

## CN(c1ccccc1)[C@]12CCCCC[C@H]1CN2, C15H22N2

Harmonic vibrations (cm^-1): 34, 46, 76, 113, 119, 174, 209, 248, 258, 268, 277, 321, 333, 354, 386, 403, 423, 431, 446, 515, 531, 538, 586, 626, 645, 707, 718, 754, 761, 793, 821, 828, 843, 858, 884, 887, 916, 942, 965, 974, 990, 1004, 1012, 1014, 1026, 1052, 1058, 1071, 1100, 1112, 1122, 1144, 1149, 1169, 1174, 1188, 1202, 1214, 1215, 1228, 1250, 1268, 1282, 1307, 1326, 1333, 1334, 1358, 1369, 1378, 1380, 1387, 1399, 1404, 1409, 1416, 1451, 1478, 1484, 1488, 1489, 1495, 1500, 1505, 1525, 1532, 1542, 1620, 1653, 2997, 3010, 3015, 3016, 3021, 3022, 3053, 3054, 3062, 3066, 3069, 3077, 3078, 3088, 3104, 3164, 3176, 3182, 3207, 3226, 3257, 3549
Zero-point energy: 916 kJ/mol
Entropy at 298.15 K (vibrations below 60 cm^-1 counted as 60): 505.8 J/(mol K)
Rotational constants (GHz): 0.817, 0.345, 0.300